Computed electron affinities of radicals (gas phase, 298.15 K, machine-learned potential, ±0.5 kcal/mol):

{"radical": "CCC(C)(C)[CH]C(N)=O", "anion": "CCC(C)(C)[CH-]C(N)=O", "electron_affinity_kcal_per_mol": 37.0}
{"radical": "CCC(C)(C)CC([NH])=O", "anion": "CCC(C)(C)CC([NH-])=O", "electron_affinity_kcal_per_mol": 67.4}
{"radical": "CCC(C)(C)CC[NH]", "anion": "CCC(C)(C)CC[NH-]", "electron_affinity_kcal_per_mol": 19.2}
{"radical": "[CH2]C(=O)OCC(C)(C)CC", "anion": "[CH2-]C(=O)OCC(C)(C)CC", "electron_affinity_kcal_per_mol": 42.1}
{"radical": "CCC(C)(C)C[S]", "anion": "CCC(C)(C)C[S-]", "electron_affinity_kcal_per_mol": 48.4}
{"radical": "CCCC(C)(C)C([O])=O", "anion": "CCCC(C)(C)C(=O)[O-]", "electron_affinity_kcal_per_mol": 78.8}
{"radical": "[CH2]C(=O)C(C)(C)CCC", "anion": "[CH2-]C(=O)C(C)(C)CCC", "electron_affinity_kcal_per_mol": 44.7}
{"radical": "CCCC(C)(C)C[NH]", "anion": "CCCC(C)(C)C[NH-]", "electron_affinity_kcal_per_mol": 19.4}
{"radical": "CCCC(C)(C)C[O]", "anion": "CCCC(C)(C)C[O-]", "electron_affinity_kcal_per_mol": 45.4}